Proton affinities of C#CCCC(O)(O)CCO (calculated, isolated molecules, 298.15 K, from a machine-learned potential, ±2 kJ/mol)

ion formed: atom | proton affinity (kJ/mol)
C#CCCC(O)([OH2+])CCO: O | 878.7